# Conformers (computed, gas phase, atoms numbered as in the SMILES, hydrogens last, machine-learned potential, ±0.4 kJ/mol)

## C=C[C@@H]1COC(=O)[C@H]1[C@H]1CO1

{"conformer": "1", "shape": "C1-C2-C3-C4 -125°; C6-C8-C9-C10 -20°", "relative_energy_kj_per_mol": 0.0}
{"conformer": "2", "shape": "C1-C2-C3-C4 -123°; C6-C8-C9-C10 -26°", "relative_energy_kj_per_mol": 2.1}
{"conformer": "3", "shape": "C1-C2-C3-C4 13°; C6-C8-C9-C10 -27°", "relative_energy_kj_per_mol": 4.3}
{"conformer": "4", "shape": "C1-C2-C3-C4 104°; C6-C8-C9-C10 -28°", "relative_energy_kj_per_mol": 4.5}
{"conformer": "5", "shape": "C1-C2-C3-C4 116°; C6-C8-C9-C10 -19°", "relative_energy_kj_per_mol": 5.6}

## C=C[C@@H]1COC(=O)[C@H]1CC

{"conformer": "1", "shape": "C1-C2-C3-C4 -123°; C6-C8-C9-C10 63°", "relative_energy_kj_per_mol": 0.0}
{"conformer": "2", "shape": "C1-C2-C3-C4 -124°; C6-C8-C9-C10 -75°", "relative_energy_kj_per_mol": 0.6}
{"conformer": "3", "shape": "C1-C2-C3-C4 116°; C6-C8-C9-C10 66°", "relative_energy_kj_per_mol": 4.7}
{"conformer": "4", "shape": "C1-C2-C3-C4 117°; C6-C8-C9-C10 -76°", "relative_energy_kj_per_mol": 5.2}
{"conformer": "5", "shape": "C1-C2-C3-C4 -4°; C6-C8-C9-C10 65°", "relative_energy_kj_per_mol": 5.8}

## C=C[C@@H]1COC(=O)[C@@H]1N(C)C

{"conformer": "1", "shape": "C1-C2-C3-C4 -116°; C6-C8-N9-C10 -174°", "relative_energy_kj_per_mol": 0.0}
{"conformer": "2", "shape": "C1-C2-C3-C4 -118°; C6-C8-N9-C10 34°", "relative_energy_kj_per_mol": 3.7}
{"conformer": "3", "shape": "C1-C2-C3-C4 103°; C6-C8-N9-C10 69°", "relative_energy_kj_per_mol": 4.4}
{"conformer": "4", "shape": "C1-C2-C3-C4 4°; C6-C8-N9-C10 89°", "relative_energy_kj_per_mol": 7.1}
{"conformer": "5", "shape": "C1-C2-C3-C4 139°; C6-C8-N9-C10 70°", "relative_energy_kj_per_mol": 10.1}

## C=C[C@@H]1COC(=O)[C@H]1N(C)C

{"conformer": "1", "shape": "C1-C2-C3-C4 -121°; C6-C8-N9-C10 -78°", "relative_energy_kj_per_mol": 0.0}
{"conformer": "2", "shape": "C1-C2-C3-C4 -10°; C6-C8-N9-C10 -79°", "relative_energy_kj_per_mol": 1.3}
{"conformer": "3", "shape": "C1-C2-C3-C4 -115°; C6-C8-N9-C10 -167°", "relative_energy_kj_per_mol": 5.3}
{"conformer": "4", "shape": "C1-C2-C3-C4 -109°; C6-C8-N9-C10 167°", "relative_energy_kj_per_mol": 5.3}
{"conformer": "5", "shape": "C1-C2-C3-C4 -125°; C6-C8-N9-C10 -173°", "relative_energy_kj_per_mol": 6.3}

## C=C[C@@H]1COC(=O)[C@@H]1[N+](=O)[O-]

{"conformer": "1", "shape": "C1-C2-C3-C4 -119°; C6-C8-N9-O10 135°", "relative_energy_kj_per_mol": 0.0}
{"conformer": "2", "shape": "C1-C2-C3-C4 150°; C6-C8-N9-O10 128°", "relative_energy_kj_per_mol": 7.5}
{"conformer": "3", "shape": "C1-C2-C3-C4 -129°; C6-C8-N9-O10 144°", "relative_energy_kj_per_mol": 9.6}
{"conformer": "4", "shape": "C1-C2-C3-C4 8°; C6-C8-N9-O10 -33°", "relative_energy_kj_per_mol": 15.6}

## C=C[C@@H]1COC(=O)[C@@H]1c1ccc(F)cc1

{"conformer": "1", "shape": "C1-C2-C3-C4 -120°; C6-C8-C9-C10 154°", "relative_energy_kj_per_mol": 0.0}
{"conformer": "2", "shape": "C1-C2-C3-C4 -127°; C6-C8-C9-C10 159°", "relative_energy_kj_per_mol": 2.4}
{"conformer": "3", "shape": "C1-C2-C3-C4 11°; C6-C8-C9-C10 155°", "relative_energy_kj_per_mol": 3.2}
{"conformer": "4", "shape": "C1-C2-C3-C4 -5°; C6-C8-C9-C10 153°", "relative_energy_kj_per_mol": 5.8}
{"conformer": "5", "shape": "C1-C2-C3-C4 98°; C6-C8-C9-C10 32°", "relative_energy_kj_per_mol": 11.1}